Bond dissociation enthalpies, computed (gas phase, 298.15 K, some bonds left out, from a machine-learned potential, ±2 kJ/mol):

**NC(=O)C1CCCC(Cl)N1**

bond,radicals formed,bond dissociation enthalpy (kJ/mol)
C-C,N[C]=O + ClC1CCC[CH]N1,342.9
C-Cl,NC(=O)C1CCC[CH]N1 + [Cl] (chlorine atom),347.2
C-H,NC(=O)C1CCC[C](Cl)N1 + [H] (hydrogen atom),396.4
N-H,NC(=O)C1CCCC(Cl)[N]1 + [H] (hydrogen atom),410.3
C-H,NC(=O)C1CC[CH]C(Cl)N1 + [H] (hydrogen atom),411.6
C-N,[NH2] (amino radical) + O=[C]C1CCCC(Cl)N1,418.4
C-H,NC(=O)C1C[CH]CC(Cl)N1 + [H] (hydrogen atom),418.6
C-H,NC(=O)C1[CH]CCC(Cl)N1 + [H] (hydrogen atom),418.9
N-H,[NH]C(=O)C1CCCC(Cl)N1 + [H] (hydrogen atom),472.3

**NC(=O)C1CCCC(S)N1**

bond,radicals formed,bond dissociation enthalpy (kJ/mol)
C-S,NC(=O)C1CCC[CH]N1 + [SH] (sulfanyl radical),291.9
C-C,N[C]=O + SC1CCC[CH]N1,341.8
S-H,NC(=O)C1CCCC([S])N1 + [H] (hydrogen atom),366.9
C-H,NC(=O)C1CCC[C](S)N1 + [H] (hydrogen atom),374.5
N-H,NC(=O)C1CCCC(S)[N]1 + [H] (hydrogen atom),400.1
C-H,NC(=O)C1C[CH]CC(S)N1 + [H] (hydrogen atom),415.5
C-H,NC(=O)C1CC[CH]C(S)N1 + [H] (hydrogen atom),417.7
C-N,[NH2] (amino radical) + O=[C]C1CCCC(S)N1,420.3
C-H,NC(=O)C1[CH]CCC(S)N1 + [H] (hydrogen atom),420.4
N-H,[NH]C(=O)C1CCCC(S)N1 + [H] (hydrogen atom),478.6

**NC(=O)C1CCCC([N+](=O)[O-])N1**

bond,radicals formed,bond dissociation enthalpy (kJ/mol)
C-N,NC(=O)C1CCC[CH]N1 + O=[N+][O-],237.3
C-C,N[C]=O + O=[N+]([O-])C1CCC[CH]N1,334.4
N-H,NC(=O)C1CCCC([N+](=O)[O-])[N]1 + [H] (hydrogen atom),400.2
C-N,[NH2] (amino radical) + O=[C]C1CCCC([N+](=O)[O-])N1,410.7
C-H,NC(=O)C1C[CH]CC([N+](=O)[O-])N1 + [H] (hydrogen atom),416.9
C-H,NC(=O)C1[CH]CCC([N+](=O)[O-])N1 + [H] (hydrogen atom),424.1
C-H,NC(=O)C1CC[CH]C([N+](=O)[O-])N1 + [H] (hydrogen atom),425.7
N-H,[NH]C(=O)C1CCCC([N+](=O)[O-])N1 + [H] (hydrogen atom),477.2